## Conformers, computed (gas phase, atoms numbered as in the SMILES, hydrogens last, ±0.004 eV)

### ON[C@@H]1CCC[C@@H]2CN[C@H]21

conformer  shape                                                                                                 ΔE (eV)
1          H11-O1-N2-C3 126°; O1-N2-C3-C4 -74°; N2 on C3 equatorial; C8 on C7 equatorial; N9 on C10 equatorial   0.000
2          H11-O1-N2-C3 -126°; O1-N2-C3-C4 73°; N2 on C3 equatorial; C8 on C7 equatorial; N9 on C10 equatorial   0.011
3          H11-O1-N2-C3 122°; O1-N2-C3-C4 167°; N2 on C3 equatorial; C8 on C7 equatorial; N9 on C10 equatorial   0.042
4          H11-O1-N2-C3 -123°; O1-N2-C3-C4 -59°; N2 on C3 equatorial; C8 on C7 equatorial; N9 on C10 equatorial  0.046
5          H11-O1-N2-C3 126°; O1-N2-C3-C4 53°; N2 on C3 equatorial; C8 on C7 equatorial; N9 on C10 equatorial    0.059

### ON[C@@H]1CCC[C@H]2CN[C@H]21

conformer  shape                                  ΔE (eV)
1          H11-O1-N2-C3 -128°; O1-N2-C3-C4 -163°  0.000
2          H11-O1-N2-C3 -125°; O1-N2-C3-C4 -54°   0.042
3          H11-O1-N2-C3 -127°; O1-N2-C3-C4 79°    0.089
4          H11-O1-N2-C3 126°; O1-N2-C3-C4 -75°    0.092
5          H11-O1-N2-C3 121°; O1-N2-C3-C4 167°    0.098

### ON[C@@H]1CCCC[C@@H](Cn2cnc(F)n2)SC1

conformer  shape                                                                          ΔE (eV)
1          H18-O1-N2-C3 122°; O1-N2-C3-C4 -178°; C7-C8-C9-N10 -164°; C8-C9-N10-C11 -106°  0.000
2          H18-O1-N2-C3 -125°; O1-N2-C3-C4 -56°; C7-C8-C9-N10 -50°; C8-C9-N10-C11 110°    0.005
3          H18-O1-N2-C3 125°; O1-N2-C3-C4 179°; C7-C8-C9-N10 -54°; C8-C9-N10-C11 114°     0.008
4          H18-O1-N2-C3 -130°; O1-N2-C3-C4 -163°; C7-C8-C9-N10 -54°; C8-C9-N10-C11 -86°   0.018
5          H18-O1-N2-C3 -128°; O1-N2-C3-C4 -161°; C7-C8-C9-N10 -58°; C8-C9-N10-C11 116°   0.026

### ON[C@@H]1CCCC[C@@H]1Sc1ccccc1

conformer  shape                                                                                                              ΔE (eV)
1          H16-O1-N2-C3 -119°; O1-N2-C3-C4 -169°; C7-C8-S9-C10 149°; C8-S9-C10-C11 114°; N2 on C3 equatorial; S9 on C8 axial  0.000
2          H16-O1-N2-C3 -115°; O1-N2-C3-C4 -173°; C7-C8-S9-C10 55°; C8-S9-C10-C11 66°; N2 on C3 equatorial; S9 on C8 axial    0.038
3          H16-O1-N2-C3 -112°; O1-N2-C3-C4 -155°; C7-C8-S9-C10 64°; C8-S9-C10-C11 71°; N2 on C3 axial; S9 on C8 equatorial    0.103
4          H16-O1-N2-C3 126°; O1-N2-C3-C4 -77°; C7-C8-S9-C10 56°; C8-S9-C10-C11 72°; N2 on C3 equatorial; S9 on C8 axial      0.105
5          H16-O1-N2-C3 -130°; O1-N2-C3-C4 68°; C7-C8-S9-C10 166°; C8-S9-C10-C11 116°; N2 on C3 axial; S9 on C8 equatorial    0.147

### ON[C@@H]1CCCC[C@@H]2[C@H]1NCN2CNc1ccccc1

conformer  shape                                                                                                    ΔE (eV)
1          H21-O1-N2-C3 -125°; O1-N2-C3-C4 68°; C11-N12-C13-N14 -169°; N12-C13-N14-C15 175°; C13-N14-C15-C16 18°    0.000
2          H21-O1-N2-C3 -126°; O1-N2-C3-C4 72°; C11-N12-C13-N14 -69°; N12-C13-N14-C15 -174°; C13-N14-C15-C16 164°   0.017
3          H21-O1-N2-C3 -129°; O1-N2-C3-C4 -158°; C11-N12-C13-N14 -65°; N12-C13-N14-C15 -58°; C13-N14-C15-C16 165°  0.063
4          H21-O1-N2-C3 -126°; O1-N2-C3-C4 70°; C11-N12-C13-N14 65°; N12-C13-N14-C15 176°; C13-N14-C15-C16 -161°    0.067
5          H21-O1-N2-C3 126°; O1-N2-C3-C4 -75°; C11-N12-C13-N14 71°; N12-C13-N14-C15 -179°; C13-N14-C15-C16 165°    0.086

### ON[C@@H]1CCCC[C@H]2[C@@H]1NCN2CNc1ccccc1

conformer  shape                                                                                                                                  ΔE (eV)
1          H21-O1-N2-C3 -92°; O1-N2-C3-C4 -172°; C11-N12-C13-N14 68°; N12-C13-N14-C15 179°; C13-N14-C15-C16 16°; hydrogen bond O1-H···N12 2.03 Å  0.000
2          H21-O1-N2-C3 127°; O1-N2-C3-C4 174°; C11-N12-C13-N14 -65°; N12-C13-N14-C15 77°; C13-N14-C15-C16 36°                                    0.014
3          H21-O1-N2-C3 -125°; O1-N2-C3-C4 -56°; C11-N12-C13-N14 65°; N12-C13-N14-C15 82°; C13-N14-C15-C16 159°                                   0.030
4          H21-O1-N2-C3 127°; O1-N2-C3-C4 172°; C11-N12-C13-N14 161°; N12-C13-N14-C15 -175°; C13-N14-C15-C16 -18°                                 0.057
5          H21-O1-N2-C3 123°; O1-N2-C3-C4 -71°; C11-N12-C13-N14 64°; N12-C13-N14-C15 58°; C13-N14-C15-C16 17°                                     0.074